## Tautomers, calculated (gas phase, 298.15 K, ±0.016 eV)

tautomer A	tautomer B	ΔH (A to B) (eV)	ΔG (A to B) (eV)	B at equilibrium (%)
CC(=O)CCC(N)=S	CC(=O)CCC(=N)S	0.454	0.399	<1
CC(=O)CCC(N)=S	CC(O)=CCC(=N)S	0.797	0.813	<1
CC(=O)CCC(N)=S	CC(O)=CC=C(N)S	0.915	0.924	<1
CC(=O)CCC(N)=S	C=C(O)CC=C(N)S	1.264	1.260	<1
CSC(NCN)C(=O)O	CSC(NCN)=C(O)O	0.725	0.720	<1
Nc1ccc(C(=O)O)s1	N=C1CC=C(C(=O)O)S1	0.517	0.509	<1
Nc1ccc(C(=O)O)s1	N=C1C=CC(C(=O)O)S1	0.525	0.526	<1
Nc1ccc(C(=O)O)s1	N=C1C=CC(=C(O)O)S1	1.204	1.182	<1
CCC(=O)C=O	CC=C(O)C=O	-0.022	0.008	42
O=C(O)C(=O)C1CC1	O=C(O)C(O)=C1CC1	0.765	0.761	<1
O=C1CC1	OC1=CC1	0.987	0.956	<1
C#CNC(=S)NN	C#CN=C(S)NN	0.243	0.257	<1
C#CNC(=S)NN	C#CNC(S)=NN	0.452	0.441	<1
C=C(C)CC=S	C=C(C)C=CS	-0.225	-0.206	>99